Calculated reaction energies (gas phase, 298.15 K, ±3 kJ/mol):

reaction: heat of reaction (kJ/mol) | ΔG (kJ/mol) | log10 K
NS(=O)(=O)C(Cl)Oc1ccccc1 + hydrogen chloride, Cl -> NS(=O)(=O)COc1ccccc1 + chlorine, ClCl: 116.5 | 114.2 | -20.0
NS(=O)(=O)C(S)Cl + hydrogen chloride, Cl -> NS(=O)(=O)CS + chlorine, ClCl: 98.9 | 95.1 | -16.7
NS(=O)(=O)C([SiH3])Cl + hydrogen chloride, Cl -> NS(=O)(=O)C[SiH3] + chlorine, ClCl: 96.3 | 93.5 | -16.4
CS(N)(=O)=O + Cc1ccc(F)cc1 -> NS(=O)(=O)Cc1ccc(F)cc1 + methane, C: -13.0 | -1.0 | 0.2